Computed bond dissociation enthalpies (gas phase, 298.15 K, ±0.5 kcal/mol)

**CNc1cc2nc(CCCn3nnnc3C=O)cnc2cn1**

bond  radicals formed                             bond dissociation enthalpy (kcal/mol)
C-H   CNc1[c]c2nc(CCCn3nnnc3C=O)cnc2cn1 + [H]     114.6
C-H   CNc1cc2nc(CCCn3nnnc3C=O)cnc2[c]n1 + [H]     107.9
C-N   [CH2]CCc1cnc2cnc(NC)cc2n1 + O=CC1=NN=N[N]1  107.1
C-H   CNc1cc2nc(CCCn3nnnc3C=O)[c]nc2cn1 + [H]     106.8
C-C   CNc1cc2nc(CCCn3[c]nnn3)cnc2cn1 + [CH]=O     106.0
C-N   C[NH] + O=Cc1nnnn1CCCc1cnc2cn[c]cc2n1       104.7
C-C   CNc1cc2n[c]cnc2cn1 + [CH2]CCn1nnnc1C=O      101.3
C-H   CNc1cc2nc(C[CH]Cn3nnnc3C=O)cnc2cn1 + [H]    100.8
C-H   CNc1cc2nc(CC[CH]n3nnnc3C=O)cnc2cn1 + [H]    96.1
C-H   CNc1cc2nc(CCCn3nnnc3[C]=O)cnc2cn1 + [H]     93.9
N-H   C[N]c1cc2nc(CCCn3nnnc3C=O)cnc2cn1 + [H]     92.2
C-H   [CH2]Nc1cc2nc(CCCn3nnnc3C=O)cnc2cn1 + [H]   91.1
C-H   CNc1cc2nc([CH]CCn3nnnc3C=O)cnc2cn1 + [H]    89.5
C-C   [CH2]Cc1cnc2cnc(NC)cc2n1 + [CH2]n1nnnc1C=O  89.3
C-C   [CH2]c1cnc2cnc(NC)cc2n1 + [CH2]Cn1nnnc1C=O  82.8
C-N   [CH3] + [NH]c1cc2nc(CCCn3nnnc3C=O)cnc2cn1   76.2

**CC(=O)c1nc(Cl)cs1**

bond  radicals formed              bond dissociation enthalpy (kcal/mol)
C-H   CC(=O)c1nc(Cl)[c]s1 + [H]    119.9
C-C   C[C]=O + Clc1cs[c]n1         99.2
C-Cl  CC(=O)c1n[c]cs1 + [Cl]       96.9
C-H   [CH2]C(=O)c1nc(Cl)cs1 + [H]  95.8
C-C   [CH3] + O=[C]c1nc(Cl)cs1     89.5

**CC(C)c1coc(CO)n1**

bond  radicals formed             bond dissociation enthalpy (kcal/mol)
C-H   CC(C)c1[c]oc(CO)n1 + [H]    121.7
C-C   C[CH]C + OCc1n[c]co1        110.1
C-C   CC(C)c1co[c]n1 + [CH2]O     108.0
O-H   CC(C)c1coc(C[O])n1 + [H]    107.7
C-H   [CH2]C(C)c1coc(CO)n1 + [H]  102.6
C-H   C[C](C)c1coc(CO)n1 + [H]    86.1
C-H   CC(C)c1coc([CH]O)n1 + [H]   81.7
C-O   [CH2]c1nc(C(C)C)co1 + [OH]  81.0
C-C   [CH3] + C[CH]c1coc(CO)n1    77.8

**CNS(=O)(=O)c1cccc(OC)c1**

bond  radicals formed                    bond dissociation enthalpy (kcal/mol)
C-H   CNS(=O)(=O)c1[c]ccc(OC)c1 + [H]    115.2
C-H   CNS(=O)(=O)c1[c]c(OC)ccc1 + [H]    114.3
C-H   CNS(=O)(=O)c1cc[c]c(OC)c1 + [H]    113.5
C-H   CNS(=O)(=O)c1c[c]cc(OC)c1 + [H]    113.1
N-H   C[N]S(=O)(=O)c1cccc(OC)c1 + [H]    102.9
C-O   CNS(=O)(=O)c1c[c]ccc1 + C[O]       102.7
C-H   [CH2]Oc1cccc(S(=O)(=O)NC)c1 + [H]  98.2
C-H   [CH2]NS(=O)(=O)c1cccc(OC)c1 + [H]  95.8
C-N   [CH3] + COc1cccc(S([NH])(=O)=O)c1  88.5
C-S   CN[S](=O)=O + COc1c[c]ccc1         85.3
N-S   C[NH] + COc1cccc([S](=O)=O)c1      74.2
C-O   CNS(=O)(=O)c1cccc([O])c1 + [CH3]   67.6

**O=C=C(S)CC(=O)O**

bond  radicals formed           bond dissociation enthalpy (kcal/mol)
O-H   [O]C(=O)CC(S)=C=O + [H]   110.2
C-O   O=[C]CC(S)=C=O + [OH]     109.3
C-C   [CH2]C(S)=C=O + O=[C]O    82.1
C-H   O=C=C(S)[CH]C(=O)O + [H]  80.6
C-S   O=C=[C]CC(=O)O + [SH]     77.0
C-C   O=C=[C]S + [CH2]C(=O)O    75.7
S-H   O=C=C([S])CC(=O)O + [H]   70.8

**Sc1ncc(C2CC2)cn1**

bond  radicals formed            bond dissociation enthalpy (kcal/mol)
C-C   Sc1nc[c]cn1 + [CH]1CC1     115.0
C-H   Sc1ncc(C2[CH]C2)cn1 + [H]  108.5
C-H   Sc1n[c]c(C2CC2)cn1 + [H]   105.6
C-H   Sc1ncc([C]2CC2)cn1 + [H]   97.6
S-H   [S]c1ncc(C2CC2)cn1 + [H]   89.5
C-S   [SH] + [c]1ncc(C2CC2)cn1   87.3